# Computed conformers (gas phase, atoms numbered as in the SMILES, hydrogens last, ±0.1 kcal/mol)

## CC(=O)NN1CC[C@@H](CN)C1

conformer,shape,energy above the lowest (kcal/mol)
1,C1-C2-N4-N5 -16°; C2-N4-N5-C6 137°; C7-C8-C9-N10 64°; C8-C9-N10-H23 -149°; hydrogen bond N4-H···N10 2.12 Å,0.00
2,C1-C2-N4-N5 -7°; C2-N4-N5-C6 129°; C7-C8-C9-N10 175°; C8-C9-N10-H23 -175°,0.08
3,C1-C2-N4-N5 180°; C2-N4-N5-C6 67°; C7-C8-C9-N10 -63°; C8-C9-N10-H23 -64°,0.46
4,C1-C2-N4-N5 2°; C2-N4-N5-C6 120°; C7-C8-C9-N10 57°; C8-C9-N10-H23 -162°,0.54
5,C1-C2-N4-N5 -179°; C2-N4-N5-C6 -63°; C7-C8-C9-N10 -178°; C8-C9-N10-H23 -69°,0.80

## CSc1cc(C2CC2)cc(C(F)(F)F)n1

conformer,shape,energy above the lowest (kcal/mol)
1,C1-S2-C3-C4 179°; C4-C5-C6-C7 -35°; C9-C10-C11-F12 3°,0.00
2,C1-S2-C3-C4 -179°; C4-C5-C6-C7 146°; C9-C10-C11-F12 53°,0.83
3,C1-S2-C3-C4 -180°; C4-C5-C6-C7 -35°; C9-C10-C11-F12 55°,1.07
4,C1-S2-C3-C4 178°; C4-C5-C6-C7 -144°; C9-C10-C11-F12 0°,1.61
5,C1-S2-C3-C4 180°; C4-C5-C6-C7 -125°; C9-C10-C11-F12 64°,2.59

## CS(=O)(=O)c1ccc2ccc(C#N)cc2n1

conformer,shape,energy above the lowest (kcal/mol)
1,C1-S2-C5-C6 -148°,0.00
2,C1-S2-C5-C6 -157°,0.02
3,C1-S2-C5-C6 1°,5.98

## N=C(CC1CC1)OCc1ccccc1

conformer,shape,energy above the lowest (kcal/mol)
1,N1-C2-C3-C4 13°; C2-C3-C4-C5 -152°; N1-C2-O7-C8 4°; C2-O7-C8-C9 86°; O7-C8-C9-C10 -99°,0.00
2,N1-C2-C3-C4 9°; C2-C3-C4-C5 -152°; N1-C2-O7-C8 0°; C2-O7-C8-C9 -179°; O7-C8-C9-C10 -116°,0.23
3,N1-C2-C3-C4 99°; C2-C3-C4-C5 82°; N1-C2-O7-C8 -8°; C2-O7-C8-C9 -80°; O7-C8-C9-C10 112°,0.87
4,N1-C2-C3-C4 100°; C2-C3-C4-C5 80°; N1-C2-O7-C8 -3°; C2-O7-C8-C9 -174°; O7-C8-C9-C10 54°,1.10
5,N1-C2-C3-C4 -99°; C2-C3-C4-C5 -152°; N1-C2-O7-C8 2°; C2-O7-C8-C9 178°; O7-C8-C9-C10 -87°,1.23

## C=C/C=C(/C(=O)C#CC)c1ccc([N+](=O)[O-])cc1

conformer,shape,energy above the lowest (kcal/mol)
1,C1-C2-C3-C4 -177°; C3-C4-C5-O6 178°; C3-C4-C10-C11 55°; C12-C13-N14-O15 -179°,0.00
2,C1-C2-C3-C4 177°; C3-C4-C5-O6 -178°; C3-C4-C10-C11 -54°; C12-C13-N14-O15 -2°,0.00
3,C1-C2-C3-C4 180°; C3-C4-C5-O6 0°; C3-C4-C10-C11 90°; C12-C13-N14-O15 0°,1.41
4,C1-C2-C3-C4 33°; C3-C4-C5-O6 176°; C3-C4-C10-C11 59°; C12-C13-N14-O15 -178°,3.98
5,C1-C2-C3-C4 -31°; C3-C4-C5-O6 -9°; C3-C4-C10-C11 115°; C12-C13-N14-O15 0°,4.86

## C=C/C=C(\C(=O)C#CC)c1ccc([N+](=O)[O-])cc1

conformer,shape,energy above the lowest (kcal/mol)
1,C1-C2-C3-C4 180°; C3-C4-C5-O6 -31°; C3-C4-C10-C11 -42°; C12-C13-N14-O15 180°,0.00
2,C1-C2-C3-C4 -179°; C3-C4-C5-O6 122°; C3-C4-C10-C11 -142°; C12-C13-N14-O15 -1°,1.52
3,C1-C2-C3-C4 179°; C3-C4-C5-O6 -125°; C3-C4-C10-C11 140°; C12-C13-N14-O15 -3°,1.53
4,C1-C2-C3-C4 178°; C3-C4-C5-O6 152°; C3-C4-C10-C11 -39°; C12-C13-N14-O15 -180°,1.57